**Computed enthalpies of isomers (isolated molecules, 298.15 K, ±0.3 kcal/mol)**

**C14H19N9**

| isomer | enthalpy above the lowest of these (kcal/mol) |
| --- | --- |
| C[C@H]1C[C@](N)(/N=C\n2ccnn2)N[C@@H](/N=N\c2ccccc2)N1 | 12.2 |
| C[C@H]1C[C@](N)(/N=C\n2ccnn2)N[C@@H](/N=N/c2ccccc2)N1 | 3.8 |
| C[C@H]1C[C@](N)(/N=C/n2ccnn2)N[C@H](/N=N/c2ccccc2)N1 | 0.0 |

**C10H13BN4O7S2**

| isomer | enthalpy above the lowest of these (kcal/mol) |
| --- | --- |
| C=Cn1nnc2c1[C@H](S(C)(=O)=O)[C@@](C(N)=O)(C(=O)OB(O)O)SC2 | 0.7 |
| C=Cn1nnc2c1[C@H](S(C)(=O)=O)[C@](C(N)=O)(C(=O)OB(O)O)SC2 | 0.0 |